Addition of hydrogen cyanide to the carbonyl group with C#N by substituent, computed (isolated molecules, 298.15 K, ±0.02 eV):

substituent	molecule	product	reaction enthalpy (eV)
carboxy	NC(=O)CC(=O)C(=O)O	N#CC(O)(CC(N)=O)C(=O)O	-0.695
H	NC(=O)CC=O	N#CC(O)CC(N)=O	-0.661
methoxymethyl	COCC(=O)CC(N)=O	COCC(O)(C#N)CC(N)=O	-0.641
fluoromethyl	NC(=O)CC(=O)CF	N#CC(O)(CF)CC(N)=O	-0.629
cyanomethyl	N#CCC(=O)CC(N)=O	N#CCC(O)(C#N)CC(N)=O	-0.599
oxiranyl	NC(=O)CC(=O)C1CO1	N#CC(O)(CC(N)=O)C1CO1	-0.546
ethyl	CCC(=O)CC(N)=O	CCC(O)(C#N)CC(N)=O	-0.544